Relaxed molecules: computed positions (Å); atoms in no particular order

atom,x (Å),y (Å),z (Å)
H1,-1.883,1.316,-1.281
H2,3.605,0.090,0.677
C3,-1.802,0.313,-0.871
C4,-0.541,-0.476,-1.119
C5,1.947,-0.668,-0.374
S6,-2.732,0.099,0.643
H7,-2.062,-1.501,-2.496
C8,3.334,-0.764,0.059
H9,-1.785,2.220,1.296
C10,-1.775,1.207,1.696
C11,-1.593,-0.839,-1.792
H12,4.001,-0.792,-0.800
C13,0.796,-0.601,-0.741
H14,3.489,-1.671,0.640
H15,-2.246,1.212,2.676
H16,-0.750,0.855,1.789

SMILES: CC#CC1=C[C@H]1SC

---

atom,x (Å),y (Å),z (Å)
H1,0.460,1.725,3.161
H2,2.403,-1.257,-0.602
H3,-0.791,0.474,3.240
O4,-0.351,1.171,1.333
O5,1.226,-0.373,1.781
H6,0.849,1.074,-0.964
H7,-1.335,-0.961,-0.474
N8,1.499,-0.978,-0.946
O9,0.435,-2.854,-1.911
C10,-0.550,-0.629,-1.151
C11,0.488,-1.755,-1.443
C12,-0.485,1.391,2.745
H13,-1.889,-0.613,-2.903
H14,-1.244,2.157,2.846
C15,0.558,0.252,0.997
O16,-0.785,1.066,-2.820
C17,0.639,0.111,-0.501
C18,-1.129,-0.006,-2.387

SMILES: COC(=O)[C@H]1NC(=O)[C@@H]1C=O

---

atom,x (Å),y (Å),z (Å)
C1,3.803,0.934,1.322
C2,3.159,2.277,1.104
C3,2.190,-0.784,0.614
O4,4.976,0.732,1.111
C5,-3.349,-0.116,-0.728
H6,0.259,0.653,1.899
H7,2.246,2.168,0.518
H8,3.508,-0.934,2.283
C9,-3.297,-1.564,-2.857
H10,2.875,2.697,2.070
H11,-3.964,0.494,-0.077
H12,-1.454,-0.917,-1.134
C13,0.899,-0.630,0.271
H14,-2.006,0.901,1.320
C15,-1.383,0.290,0.678
H16,-2.490,-0.995,-3.317
C17,-2.042,-0.300,-0.466
H18,2.822,-1.379,-0.035
O19,-5.249,-0.484,-2.029
H20,-3.981,-1.911,-3.624
H21,0.567,-1.129,-0.630
H22,-2.854,-2.420,-2.348
C23,2.884,-0.183,1.800
H24,3.850,2.949,0.606
C25,-4.061,-0.703,-1.880
H26,2.171,0.207,2.524
C27,-0.079,0.145,1.006

SMILES: CC(=O)/C=C/C=C\C=C/CC(C)=O

---

atom,x (Å),y (Å),z (Å)
C1,-2.016,0.897,1.264
C2,1.370,-1.924,-0.709
C3,-0.017,-0.520,0.793
H4,-1.853,-0.390,-1.205
H5,0.577,-2.658,-0.758
H6,2.601,0.391,1.146
C7,2.334,0.213,0.103
H8,0.259,-0.368,1.841
H9,-0.671,-1.395,0.760
H10,3.222,-0.114,-0.432
H11,2.010,1.166,-0.315
C12,-0.824,0.703,0.335
O13,-0.297,0.678,-2.077
H14,-2.026,1.361,-1.320
H15,-2.687,0.037,1.214
H16,-1.693,1.005,2.299
H17,-2.587,1.786,0.994
H18,0.289,-0.076,-1.972
H19,-0.190,1.592,0.379
H20,2.281,-2.137,-1.253
C21,-1.318,0.563,-1.100
C22,1.238,-0.807,0.014

SMILES: C=C(C)C[C@H](C)CO